Enthalpies of homolysis (computed, isolated molecules, 298.15 K, ±0.6 kcal/mol)

CC(=O)OC1CN(C(C)=O)CCO1

bond: radicals formed, enthalpy of homolysis (kcal/mol)
- C-C: CC(=O)OC1CN([C]=O)CCO1 + [CH3] (methyl radical), 87.4
- C-N: CC(=O)OC1C[N]CCO1 + C[C]=O (acetyl radical), 92.1
- C-O: CC([O])=O + CC(=O)N1C[CH]OCC1, 92.5
- C-H: CC(=O)OC1[CH]N(C(C)=O)CCO1 + [H] (hydrogen atom), 92.6
- C-H: CC(=O)OC1CN(C(C)=O)[CH]CO1 + [H] (hydrogen atom), 94.7
- C-C: [CH3] (methyl radical) + CC(=O)N1CCOC(O[C]=O)C1, 94.8
- C-O: C[C]=O (acetyl radical) + CC(=O)N1CCOC([O])C1, 97.5
- C-H: CC(=O)OC1CN(C(C)=O)C[CH]O1 + [H] (hydrogen atom), 97.9
- C-H: [CH2]C(=O)OC1CN(C(C)=O)CCO1 + [H] (hydrogen atom), 98.6
- C-H: CC(=O)O[C]1CN(C(C)=O)CCO1 + [H] (hydrogen atom), 100.6
- C-H: [CH2]C(=O)N1CCOC(OC(C)=O)C1 + [H] (hydrogen atom), 101.0

NNC1(Nc2cc(O)n[nH]2)CNCC2CCOC21

- N-N: [NH2] (amino radical) + [NH]C1(Nc2cc(O)n[nH]2)CNCC2CCOC21, 67.7
- C-N: NN[C]1CNCC2CCOC12 + [NH]c1cc(O)n[nH]1, 68.1
- C-N: [NH]N + Oc1cc(N[C]2CNCC3CCOC23)[nH]n1, 68.4
- N-H: N[N]C1(Nc2cc(O)n[nH]2)CNCC2CCOC21 + [H] (hydrogen atom), 80.2
- N-H: [NH]NC1(Nc2cc(O)n[nH]2)CNCC2CCOC21 + [H] (hydrogen atom), 83.6
- O-H: NNC1(Nc2cc([O])n[nH]2)CNCC2CCOC21 + [H] (hydrogen atom), 85.0
- N-H: NNC1(NC2=CC(O)=N[N]2)CNCC2CCOC21 + [H] (hydrogen atom), 85.6
- N-H: NNC1([N]c2cc(O)n[nH]2)CNCC2CCOC21 + [H] (hydrogen atom), 86.2
- C-H: NNC1(Nc2cc(O)n[nH]2)CN[CH]C2CCOC21 + [H] (hydrogen atom), 91.3
- C-H: NNC1(Nc2cc(O)n[nH]2)[CH]NCC2CCOC21 + [H] (hydrogen atom), 94.2
- C-H: NNC1(Nc2cc(O)n[nH]2)CNCC2C[CH]OC21 + [H] (hydrogen atom), 94.9
- C-H: NNC1(Nc2cc(O)n[nH]2)CNCC2CCO[C]21 + [H] (hydrogen atom), 96.2
- N-H: NNC1(Nc2cc(O)n[nH]2)C[N]CC2CCOC21 + [H] (hydrogen atom), 96.5
- C-H: NNC1(Nc2cc(O)n[nH]2)CNC[C]2CCOC21 + [H] (hydrogen atom), 96.5
- C-H: NNC1(Nc2cc(O)n[nH]2)CNCC2[CH]COC21 + [H] (hydrogen atom), 99.6
- C-N: [NH]C1(NN)CNCC2CCOC21 + Oc1c[c][nH]n1, 108.2
- C-O: NNC1(Nc2c[c]n[nH]2)CNCC2CCOC21 + [OH] (hydroxyl radical), 116.7
- C-H: NNC1(Nc2[c]c(O)n[nH]2)CNCC2CCOC21 + [H] (hydrogen atom), 121.8

CCc1ccc2c(N(C)C)c[nH]c2c1

- C-N: CCc1ccc2c([N]C)c[nH]c2c1 + [CH3] (methyl radical), 64.5
- C-C: [CH3] (methyl radical) + [CH2]c1ccc2c(N(C)C)c[nH]c2c1, 76.5
- N-H: CCc1ccc2c(c1)[N]C=C2N(C)C + [H] (hydrogen atom), 80.1
- C-H: C[CH]c1ccc2c(N(C)C)c[nH]c2c1 + [H] (hydrogen atom), 86.5
- C-H: [CH2]N(C)c1c[nH]c2cc(CC)ccc12 + [H] (hydrogen atom), 91.9
- C-N: CCc1ccc2[c]c[nH]c2c1 + C[N]C, 99.5
- C-H: [CH2]Cc1ccc2c(N(C)C)c[nH]c2c1 + [H] (hydrogen atom), 101.5
- C-C: [CH2]C (ethyl radical) + CN(C)c1c[nH]c2c[c]ccc12, 102.1
- C-H: CCc1ccc2c(N(C)C)[c][nH]c2c1 + [H] (hydrogen atom), 109.6
- C-H: CCc1c[c]c2c(N(C)C)c[nH]c2c1 + [H] (hydrogen atom), 112.2
- C-H: CCc1[c]cc2c(N(C)C)c[nH]c2c1 + [H] (hydrogen atom), 112.9
- C-H: CCc1[c]c2[nH]cc(N(C)C)c2cc1 + [H] (hydrogen atom), 113.3